Computed isomers (isolated molecules, 298.15 K, from a machine-learned potential, ±0.3 kcal/mol):

C15H20N6O2S:

| isomer | ΔH relative to the lowest isomer listed (kcal/mol) |
| --- | --- |
| CC(=O)N[C@H]1CN(CNc2ccnc(C#N)c2)[C@@]2(CN)SCO[C@H]12 | 16.4 |
| CC(=O)N[C@H]1CN(CNc2ccnc(C#N)c2)[C@]2(CN)SCO[C@@H]12 | 16.1 |
| CC(=O)N[C@H]1CN(CNc2ccnc(C#N)c2)[C@]2(CN)SCO[C@H]12 | 0.1 |
| CC(=O)N[C@H]1CN(CNc2ccnc(C#N)c2)[C@@]2(CN)SCO[C@@H]12 | 0.0 |

C14H22N2O5:

| isomer | ΔH relative to the lowest isomer listed (kcal/mol) |
| --- | --- |
| COC(=O)[C@]1(C(N)=O)C[C@]2([N+](=O)[O-])CC[C@H]2CCC[C@H]1C | 5.1 |
| COC(=O)[C@]1(C(N)=O)C[C@]2([N+](=O)[O-])CC[C@H]2CCC[C@@H]1C | 4.8 |
| COC(=O)[C@]1(C(N)=O)C[C@]2([N+](=O)[O-])CC[C@@H]2CCC[C@@H]1C | 1.2 |
| COC(=O)[C@]1(C(N)=O)C[C@@]2([N+](=O)[O-])CC[C@H]2CCC[C@@H]1C | 0.0 |